Isomers, computed (gas phase, 298.15 K)

C8H12O4 (±0.01 eV):

isomer: ΔH relative to the lowest isomer listed (eV)
- CC(=O)C/C=C/OCCC(=O)O: 0.000
- CC(=O)C/C=C\OCCC(=O)O: 0.009

C18H25N3S (±0.014 eV):

- CNC[C@H](CCc1cncc(CN)c1)[C@@H]1CCc2cscc21: 0.000
- CNC[C@H](CCc1cncc(CN)c1)[C@H]1CCc2cscc21: 0.089

C12H14N4O5 (±0.013 eV):

- C=C[C@H]1NCC[C@]1(C(C)=O)C(=O)Nc1nc(C(=O)O)no1: 0.015
- C=C[C@H]1NCC[C@@]1(C(C)=O)C(=O)Nc1nc(C(=O)O)no1: 0.000

C4H4F3NO4 (±0.02 eV):

- O=N[C@H](CC(=O)O)OC(F)(F)F: 2.949
- O=C[C@H](COC(F)(F)F)[N+](=O)[O-]: 4.384
- O=C(CC(F)(F)F)OC[N+](=O)[O-]: 3.665
- O=C[C@H](C[N+](=O)[O-])OC(F)(F)F: 4.307
- O=C(O)CN(C(=O)O)C(F)(F)F: 0.000
- COC(=O)N(C(=O)O)C(F)(F)F: 0.485
- O=C(COC(F)(F)F)O/N=C\O: 2.692
- O=C(CO)O/N=C\OC(F)(F)F: 3.044
- O=C(O)C/C(=N\O)OC(F)(F)F: 2.300
- O=N[C@H](COC(F)(F)F)C(=O)O: 3.150
- O=C(O)/C(COC(F)(F)F)=N/O: 2.484
- O=C(C[N+](=O)[O-])OCC(F)(F)F: 3.840